## Computed acidities (isolated molecules, 298.15 K, ±0.5 kcal/mol)

### N#Cc1ccc(COB(O)O)cc1

ion formed,atom,deprotonation enthalpy (kcal/mol)
N#Cc1ccc(COB([O-])O)cc1,O,346.9

### NCCOB(O)O

ion formed,atom,deprotonation enthalpy (kcal/mol)
NCCOB([O-])O,O,355.5
[NH-]CCOB(O)O,N,389.7

### NCOB(O)O

ion formed,atom,deprotonation enthalpy (kcal/mol)
NCOB([O-])O,O,354.3

### Nc1ccc(COB(O)O)cc1

ion formed,atom,deprotonation enthalpy (kcal/mol)
Nc1ccc(COB([O-])O)cc1,O,355.2
[NH-]c1ccc(COB(O)O)cc1,N,358.7

### O=C(O)CCOB(O)O

ion formed,atom,deprotonation enthalpy (kcal/mol)
O=C([O-])CCOB(O)O,O,328.7
O=C(O)CCOB([O-])O,O,342.9
O=C(O)[CH-]COB(O)O,C,347.7

### O=[N+]([O-])COB(O)O

ion formed,atom,deprotonation enthalpy (kcal/mol)
O=[N+]([O-])[CH-]OB(O)O,C,343.2
O=[N+]([O-])COB([O-])O,O,343.9